Calculated heats of reaction (gas phase, 298.15 K, from a machine-learned potential, ±3 kJ/mol)

reaction	type	heat of reaction (kJ/mol)
C#CC1CCN(Br)C(=O)C1 + chlorine, ClCl -> C#CC1CC(=O)N(Br)CC1Cl + hydrogen chloride, Cl	chlorination of a saturated carbon	-119.7
C#CC1CCN(C#C)C(=O)C1 + hydrogen, [H][H] -> C#CN1CCC(C=C)CC1=O	hydrogenation of the C#C bond to C=C	-171.5